Geometry, calculated (isolated molecules, Å, at the energy minimum)

**COC(=O)CN[C@@H]1CS1, C5H9NO2S**

Rotational constants (GHz): 4.291, 0.542, 0.526

18
C5H9NO2S
O -1.858 1.533 -0.637
N 1.096 -0.229 0.323
H -1.858 2.349 -2.547
H 3.382 -2.127 1.913
C 2.540 -2.031 1.243
H -0.904 -0.421 0.996
C 1.620 -0.907 1.435
H -2.950 0.974 -2.313
O -0.471 0.253 -1.856
H 1.765 -0.281 2.306
C -0.228 0.312 0.531
H 1.102 -0.800 -0.513
H 2.729 -2.337 0.222
H -0.195 1.186 1.180
S 0.941 -2.582 1.922
C -2.542 1.870 -1.852
C -0.835 0.689 -0.794
H -3.334 2.549 -1.560

**[SiH3]CC(=S)Br, C2H5BrSSi**

Rotational constants (GHz): 2.155, 1.366, 0.908

10
C2H5BrSSi
H -0.609 2.057 -0.013
H 0.733 -1.236 -0.773
C -0.105 -0.598 -0.491
C -0.695 -1.029 0.800
H 1.598 1.293 0.603
Br 0.650 -1.664 2.024
H 1.022 1.562 -1.726
H -0.873 -0.631 -1.264
S -2.238 -0.943 1.231
Si 0.518 1.189 -0.392

**O=C(CO)NCCO, C4H9NO3**

Rotational constants (GHz): 4.372, 1.170, 0.979

17
C4H9NO3
H 0.469 3.458 1.354
O 0.199 2.683 0.860
C -0.014 0.287 0.917
C -0.741 -0.608 -1.264
H 1.348 1.422 2.059
H -1.672 -1.039 -0.891
C 0.269 -1.735 -1.454
H 0.055 -2.228 -2.402
H 0.172 -2.270 0.389
C 0.328 1.542 1.691
N -0.302 0.462 -0.378
O -0.003 -0.795 1.494
H -0.346 1.582 2.547
H -0.290 1.411 -0.709
H 1.274 -1.302 -1.521
O 0.196 -2.730 -0.464
H -0.942 -0.140 -2.226

**NCCNC(=O)OCC(=O)O, C5H10N2O4**

Rotational constants (GHz): 1.883, 0.718, 0.602

21
C5H10N2O4
N -1.081 -0.429 -1.224
H -0.125 -2.109 -1.976
C -0.104 -1.031 -2.117
O -0.394 -1.590 0.620
C -1.439 0.235 2.173
O -1.747 0.221 0.801
H 1.052 1.314 -0.951
H 1.940 -0.829 -2.691
C -1.004 -0.687 0.098
C -0.070 0.836 2.395
H -1.391 0.499 -1.458
N 1.265 0.978 -1.883
H -1.458 -0.764 2.605
C 1.298 -0.486 -1.880
H 2.177 1.346 -2.111
H 1.688 -0.900 -0.947
O 0.656 1.253 1.534
H -0.423 -0.803 -3.132
H 1.114 1.236 3.782
H -2.186 0.856 2.660
O 0.232 0.853 3.703